**Enthalpies of isomers, calculated (isolated molecules, 298.15 K)**

C6H9Br (±0.7 kJ/mol)

| isomer | ΔH relative to the lowest isomer listed (kJ/mol) |
| --- | --- |
| C/C=C\[C@@H]1C[C@@H]1Br | 9 |
| C/C=C\[C@@H]1C[C@H]1Br | 5 |
| C/C=C/[C@@H]1C[C@@H]1Br | 4 |
| C/C=C/[C@@H]1C[C@H]1Br | 0 |

C11H13NO (±1 kJ/mol)

| isomer | ΔH relative to the lowest isomer listed (kJ/mol) |
| --- | --- |
| C(=C/[C@@H]1Cc2c[nH]cc2O1)/C1CC1 | 1 |
| C(=C\[C@@H]1Cc2c[nH]cc2O1)/C1CC1 | 0 |

C11H10F3NO2 (±3 kJ/mol)

| isomer | ΔH relative to the lowest isomer listed (kJ/mol) |
| --- | --- |
| N#CCOCOCc1ccc(C(F)(F)F)cc1 | 185 |
| Nc1ccc([C@@H](O)/C=C/C(=O)C(F)(F)F)cc1 | 153 |
| NC(=O)CCC(=O)c1ccc(C(F)(F)F)cc1 | 0 |

C10H21NO2Si (±3 kJ/mol)

| isomer | ΔH relative to the lowest isomer listed (kJ/mol) |
| --- | --- |
| C[Si](C)(C)[C@@]1(/C=N/O)CCCCCO1 | 280 |
| C=COC[Si](C)(C)[C@@]1(N)CCCCO1 | 229 |
| C[Si](C)(C)[C@@H]1[C@H]2NCO[C@@H]2CC[C@@H]1O | 120 |
| C[Si](C)(CC(N)=O)C1(O)CCCCC1 | 0 |

C7H6O (±0.8 kJ/mol)

| isomer | ΔH relative to the lowest isomer listed (kJ/mol) |
| --- | --- |
| C#CC1=C[C@@H]1[C@H]1CO1 | 1 |
| C#CC1=C[C@@H]1[C@@H]1CO1 | 0 |

C12H23NO (±1 kJ/mol)

| isomer | ΔH relative to the lowest isomer listed (kJ/mol) |
| --- | --- |
| C1CC[C@@H]2CCOCCC[C@H]2CNC1 | 1 |
| C1CC[C@@H]2CCOCCC[C@@H]2CNC1 | 0 |

C12H13NO (±3 kJ/mol)

| isomer | ΔH relative to the lowest isomer listed (kJ/mol) |
| --- | --- |
| C#CCC[C@@H](Cc1ccccc1)N=O | 372 |
| CC#CC/C(Cc1ccccc1)=N/O | 286 |
| CC#CC/C(=N\O)c1ccc(C)cc1 | 280 |
| c1coc(-c2ccc(C3CCC3)[nH]2)c1 | 133 |
| Cc1ccc(C[C@@H](C#N)[C@@H]2CO2)cc1 | 123 |
| N#Cc1ccc(CCC[C@@H]2CO2)cc1 | 121 |
| COC/C=C(/C)c1ccc(C#N)cc1 | 112 |
| COCC/C=C/c1ccc(C#N)cc1 | 110 |
| C=C(C)COCc1ccc(C#N)cc1 | 109 |
| C=C(C)[C@@H]1NC(=O)[C@H]1c1ccccc1 | 59 |
| N#CCC[C@@H](C=O)Cc1ccccc1 | 32 |
| CC(C)CC(=O)c1cccc(C#N)c1 | 0 |

C10H13B (±2 kJ/mol)

| isomer | ΔH relative to the lowest isomer listed (kJ/mol) |
| --- | --- |
| B(Cc1ccccc1)C1CC1 | 27 |
| C=CBCCc1ccccc1 | 16 |
| C=CCCBc1ccccc1 | 16 |
| C=C(C)BCc1ccccc1 | 4 |
| C=CCBc1ccc(C)cc1 | 0 |